Computed effects of one substituent (isolated molecules, 298.15 K, ±0.03 eV):

**Bond dissociation enthalpy**

substituent	molecule	product	bond dissociation enthalpy (eV)
tert-butyl	CC(C)(C)c1ccc(-c2ccccc2)s1	CC(C)(C)c1[c]cc(-c2ccccc2)s1 + [H]	4.970
4-fluorophenyl	Fc1ccc(-c2ccc(-c3ccccc3)s2)cc1	Fc1ccc(-c2[c]cc(-c3ccccc3)s2)cc1 + [H]	4.985
acetoxy	CC(=O)Oc1ccc(-c2ccccc2)s1	CC(=O)Oc1[c]cc(-c2ccccc2)s1 + [H]	5.038
chloro	Clc1ccc(-c2ccccc2)s1	Clc1[c]cc(-c2ccccc2)s1 + [H]	5.061
cyano	N#Cc1ccc(-c2ccccc2)s1	N#Cc1[c]cc(-c2ccccc2)s1 + [H]	5.071

**Deprotonation enthalpy**

substituent	molecule	product	deprotonation enthalpy (eV)
nitro	O=[N+]([O-])CNS(=O)(=O)c1cccc(C2CC2)c1	O=[N+]([O-])C[N-]S(=O)(=O)c1cccc(C2CC2)c1	14.307
trifluoromethyl	O=S(=O)(NCC(F)(F)F)c1cccc(C2CC2)c1	O=S(=O)([N-]CC(F)(F)F)c1cccc(C2CC2)c1	14.482
hydroxymethyl	O=S(=O)(NCCO)c1cccc(C2CC2)c1	O=S(=O)([N-]CCO)c1cccc(C2CC2)c1	14.593
amino	NCNS(=O)(=O)c1cccc(C2CC2)c1	NC[N-]S(=O)(=O)c1cccc(C2CC2)c1	14.797
ethyl	CCCNS(=O)(=O)c1cccc(C2CC2)c1	CCC[N-]S(=O)(=O)c1cccc(C2CC2)c1	14.853

**Proton affinity**

substituent	molecule	product	proton affinity (eV)
methylsulfonyl	CS(=O)(=O)c1nc(C(N)=O)cs1	CS(=O)(=O)c1[nH+]c(C(N)=O)cs1	8.944
carboxy	NC(=O)c1csc(C(=O)O)n1	NC(=O)c1csc(C(=O)O)[nH+]1	9.110
methylthio	CSc1nc(C(N)=O)cs1	CSc1[nH+]c(C(N)=O)cs1	9.483
isopropyl	CC(C)c1nc(C(N)=O)cs1	CC(C)c1[nH+]c(C(N)=O)cs1	9.560
phenyl	NC(=O)c1csc(-c2ccccc2)n1	NC(=O)c1csc(-c2ccccc2)[nH+]1	9.583